**Conformers, computed (gas phase, atoms numbered as in the SMILES, hydrogens last, ±0.4 kJ/mol)**

Nc1nc(S(=O)(=O)N[C@H]2CC[C@@H]3CCCN[C@H]3CO2)cs1:

conformer	shape	ΔE (kJ/mol)
1	H22-N1-C2-N3 -149°; N3-C4-S5-O6 167°; C4-S5-N8-C9 70°; S5-N8-C9-C10 168°; C11 on C12 equatorial; C18 on C17 equatorial	0.00
2	H22-N1-C2-N3 151°; N3-C4-S5-O6 174°; C4-S5-N8-C9 67°; S5-N8-C9-C10 163°; C11 on C12 equatorial; C18 on C17 equatorial	4.82
3	H22-N1-C2-N3 -19°; N3-C4-S5-O6 51°; C4-S5-N8-C9 -46°; S5-N8-C9-C10 176°; C11 on C12 equatorial; C18 on C17 equatorial	13.67
4	H22-N1-C2-N3 -16°; N3-C4-S5-O6 -73°; C4-S5-N8-C9 90°; S5-N8-C9-C10 124°; C11 on C12 equatorial; C18 on C17 equatorial	18.61
5	H22-N1-C2-N3 18°; N3-C4-S5-O6 171°; C4-S5-N8-C9 52°; S5-N8-C9-C10 66°; C11 on C12 equatorial; C18 on C17 equatorial	21.68

C#CC[C@](N)(O)CN:

conformer	shape	ΔE (kJ/mol)
1	C2-C3-C4-N5 -62°; C3-C4-N5-H12 41°; C3-C4-O6-H14 90°; C3-C4-C7-N8 -177°; C4-C7-N8-H17 171°	0.00
2	C2-C3-C4-N5 66°; C3-C4-N5-H12 -172°; C3-C4-O6-H14 50°; C3-C4-C7-N8 61°; C4-C7-N8-H17 -178°	0.15
3	C2-C3-C4-N5 -176°; C3-C4-N5-H12 -173°; C3-C4-O6-H14 -97°; C3-C4-C7-N8 84°; C4-C7-N8-H17 -81°; hydrogen bond O6-H···N8 2.01 Å	2.38
4	C2-C3-C4-N5 -66°; C3-C4-N5-H12 -173°; C3-C4-O6-H14 -83°; C3-C4-C7-N8 66°; C4-C7-N8-H17 -87°; hydrogen bond O6-H···N8 2.15 Å	2.97
5	C2-C3-C4-N5 65°; C3-C4-N5-H12 -174°; C3-C4-O6-H14 53°; C3-C4-C7-N8 65°; C4-C7-N8-H17 -71°	4.22

C[Si](C)(C)[C@H]1C[C@H]1/C=C/Br:

conformer	shape	ΔE (kJ/mol)
1	C1-Si2-C5-C6 101°; C6-C7-C8-C9 -151°	0.00
2	C1-Si2-C5-C6 -132°; C6-C7-C8-C9 -22°	1.53
3	C1-Si2-C5-C6 98°; C6-C7-C8-C9 -88°	11.70

C[Si](C)(C)[C@H]1C[C@H]1/C=C\Br:

conformer	shape	ΔE (kJ/mol)
1	C1-Si2-C5-C6 -16°; C6-C7-C8-C9 -159°	0.00
2	C1-Si2-C5-C6 -24°; C6-C7-C8-C9 -62°	8.38

C1CC[C@]23NCNC[C@H]2CC[C@H]3NC1:

conformer	shape	ΔE (kJ/mol)
1	C3 on C4 axial; C12 on C4 equatorial; C10 on C9 axial	0.00
2	C3 on C4 axial; C12 on C4 equatorial; C10 on C9 axial	7.93
3	differs in other angles	13.70
4	differs in other angles	18.54
5	differs in other angles	20.22

C1CC[C@]23NCNC[C@@H]2CC[C@H]3NC1:

conformer	shape	ΔE (kJ/mol)
1	C3 on C4 axial; C12 on C4 equatorial; C10 on C9 equatorial	0.00
2	C3 on C4 axial; C12 on C4 equatorial; C10 on C9 equatorial	3.03
3	C3 on C4 axial; C12 on C4 equatorial; C10 on C9 equatorial	6.78
4	differs in other angles	19.86